**Calculated bond strengths (isolated molecules, 298.15 K, ±0.02 eV)**

CCc1cscc1C(C)(C)C:

bond	radicals formed	bond dissociation enthalpy (eV)
C-H	CCc1[c]scc1C(C)(C)C + [H]	5.054
C-H	CCc1cs[c]c1C(C)(C)C + [H]	5.034
C-H	[CH2]Cc1cscc1C(C)(C)C + [H]	4.396
C-H	[CH2]C(C)(C)c1cscc1CC + [H]	4.370
C-C	[CH2]C + CC(C)(C)c1[c]csc1	4.367
C-C	CCc1[c]csc1 + C[C](C)C	4.286
C-H	C[CH]c1cscc1C(C)(C)C + [H]	3.756
C-C	CCc1cscc1[C](C)C + [CH3]	3.334
C-C	[CH3] + [CH2]c1cscc1C(C)(C)C	3.329

CCc1cscc1C(F)(F)F:

bond	radicals formed	bond dissociation enthalpy (eV)
C-F	CCc1cscc1[C](F)F + [F]	5.234
C-H	CCc1cs[c]c1C(F)(F)F + [H]	5.163
C-H	CCc1[c]scc1C(F)(F)F + [H]	5.124
C-C	CCc1[c]csc1 + F[C](F)F	4.897
C-C	[CH2]C + FC(F)(F)c1[c]csc1	4.615
C-H	[CH2]Cc1cscc1C(F)(F)F + [H]	4.437
C-H	C[CH]c1cscc1C(F)(F)F + [H]	3.803
C-C	[CH3] + [CH2]c1cscc1C(F)(F)F	3.400

CCc1cscc1C(N)=O:

bond	radicals formed	bond dissociation enthalpy (eV)
C-H	CCc1[c]scc1C(N)=O + [H]	5.115
C-H	CCc1cs[c]c1C(N)=O + [H]	5.054
N-H	CCc1cscc1C([NH])=O + [H]	4.775
C-C	[CH2]C + NC(=O)c1[c]csc1	4.509
C-C	CCc1[c]csc1 + N[C]=O	4.477
C-H	[CH2]Cc1cscc1C(N)=O + [H]	4.416
C-N	CCc1cscc1[C]=O + [NH2]	4.212
C-H	C[CH]c1cscc1C(N)=O + [H]	3.828
C-C	[CH3] + [CH2]c1cscc1C(N)=O	3.421

CCc1cscc1C1CC1:

bond	radicals formed	bond dissociation enthalpy (eV)
C-H	CCc1cs[c]c1C1CC1 + [H]	5.093
C-H	CCc1[c]scc1C1CC1 + [H]	5.081
C-C	CCc1[c]csc1 + [CH]1CC1	4.984
C-H	CCc1cscc1C1[CH]C1 + [H]	4.719
C-C	[CH2]C + [c]1cscc1C1CC1	4.531
C-H	[CH2]Cc1cscc1C1CC1 + [H]	4.401
C-H	CCc1cscc1[C]1CC1 + [H]	4.234
C-H	C[CH]c1cscc1C1CC1 + [H]	3.784
C-C	[CH3] + [CH2]c1cscc1C1CC1	3.367

CCc1cscc1CN:

bond	radicals formed	bond dissociation enthalpy (eV)
C-H	CCc1cs[c]c1CN + [H]	5.090
C-H	CCc1[c]scc1CN + [H]	5.088
C-C	[CH2]C + NCc1[c]csc1	4.536
C-H	[CH2]Cc1cscc1CN + [H]	4.378
N-H	CCc1cscc1C[NH] + [H]	4.352
C-C	CCc1[c]csc1 + [CH2]N	4.235
C-H	C[CH]c1cscc1CN + [H]	3.778
C-H	CCc1cscc1[CH]N + [H]	3.506
C-C	[CH3] + [CH2]c1cscc1CN	3.356
C-N	[CH2]c1cscc1CC + [NH2]	3.163

CCc1cscc1CO:

bond	radicals formed	bond dissociation enthalpy (eV)
C-H	CCc1cs[c]c1CO + [H]	5.096
C-H	CCc1[c]scc1CO + [H]	5.093
O-H	CCc1cscc1C[O] + [H]	4.595
C-C	[CH2]C + OCc1[c]csc1	4.580
C-C	CCc1[c]csc1 + [CH2]O	4.417
C-H	[CH2]Cc1cscc1CO + [H]	4.384
C-H	C[CH]c1cscc1CO + [H]	3.805
C-H	CCc1cscc1[CH]O + [H]	3.658
C-O	[CH2]c1cscc1CC + [OH]	3.530
C-C	[CH3] + [CH2]c1cscc1CO	3.367

CCc1cscc1Cl:

bond	radicals formed	bond dissociation enthalpy (eV)
C-H	CCc1cs[c]c1Cl + [H]	5.175
C-H	CCc1[c]scc1Cl + [H]	5.099
C-C	[CH2]C + Clc1[c]csc1	4.669
C-H	[CH2]Cc1cscc1Cl + [H]	4.421
C-Cl	CCc1[c]csc1 + [Cl]	4.280
C-H	C[CH]c1cscc1Cl + [H]	3.807
C-C	[CH3] + [CH2]c1cscc1Cl	3.401

CCc1cscc1N:

bond	radicals formed	bond dissociation enthalpy (eV)
C-H	CCc1cs[c]c1N + [H]	5.111
C-H	CCc1[c]scc1N + [H]	5.088
C-C	[CH2]C + Nc1[c]csc1	4.563
C-N	CCc1[c]csc1 + [NH2]	4.513
C-H	[CH2]Cc1cscc1N + [H]	4.357
C-H	C[CH]c1cscc1N + [H]	3.763
N-H	CCc1cscc1[NH] + [H]	3.756
C-C	[CH3] + [CH2]c1cscc1N	3.343